Calculated bonds broken and formed (isolated molecules, 298.15 K, bond dissociation enthalpies in kJ/mol, ±3 kJ/mol)

CC#CCc1cccc(OC(C)=O)c1 + F (hydrogen fluoride) -> CF (fluoromethane) + C#CCc1cccc(OC(C)=O)c1
Broken: C-C in CC#CCc1cccc(OC(C)=O)c1 524.9, F-H in F (hydrogen fluoride) 570.3
Formed: C-F in CF (fluoromethane) 461.5, C-H in C#CCc1cccc(OC(C)=O)c1 560.0
ΔH = 1095.2 - 1021.5 = 73.7 kJ/mol